Computed geometry (isolated molecules, Å, at the energy minimum):

28
C11H12N2O2S
O -1.44 -4.39 -2.67
N 0.82 1.37 1.12
H -0.38 -0.84 1.59
C -0.50 -1.12 0.56
H -1.00 -3.18 0.97
C 2.10 0.85 1.10
S 2.99 2.71 2.88
C -0.43 -0.53 -1.78
C -1.28 2.02 0.15
C -0.29 -0.16 -0.44
C -0.77 -1.82 -2.13
C 3.12 1.28 1.85
H 2.43 2.13 3.95
H 4.07 0.77 1.81
C -1.66 3.07 -0.57
H 2.23 -0.01 0.46
C 0.01 1.28 -0.08
C -0.97 -2.75 -1.12
C -0.84 -2.42 0.22
O -1.49 -4.93 -0.57
H -2.60 3.57 -0.37
H 0.51 1.74 -0.94
H -1.90 1.64 0.95
H -0.88 -2.13 -3.16
H -0.27 0.21 -2.55
H -1.04 3.46 -1.37
N -1.33 -4.13 -1.48
H 0.77 2.27 1.58
SMILES: C=C[C@@H](N/C=C\S)c1ccc([N+](=O)[O-])cc1

25
C8H13NO2S
C -0.94 -1.13 0.24
C 0.11 -1.17 -2.01
H -0.67 1.60 1.00
C -0.10 -0.35 -0.75
C 0.30 2.99 3.56
H -0.34 -3.23 -3.54
C 0.36 1.91 1.05
H 0.43 3.89 4.16
C -0.51 -1.51 1.44
H 0.49 -1.27 1.77
C 1.34 1.19 0.48
H -1.94 -2.60 -4.02
C -0.93 -2.34 -3.74
H -1.15 -2.05 2.11
H -0.73 2.67 3.63
S 0.72 3.42 1.86
H -0.67 0.54 -1.05
H 2.37 1.52 0.59
H -1.95 -1.36 -0.09
O 1.19 -1.43 -2.48
H 1.95 -0.24 -0.84
O -1.05 -1.55 -2.54
H 0.96 2.21 3.93
N 1.19 0.04 -0.25
H -0.45 -1.76 -4.52
SMILES: C=C[C@@H](N/C=C/SC)C(=O)OC

28
C9H17NS
S 0.95 3.04 -0.13
C -0.79 -1.03 0.03
H 0.88 4.55 1.75
H -0.92 -2.67 -3.03
H 0.53 0.50 -0.49
C -0.38 -2.08 -1.02
H 0.81 0.42 1.79
H -1.37 3.41 0.59
C -0.70 2.62 0.27
C -0.23 -1.38 1.39
H 1.40 -2.83 -2.00
C 1.11 -2.02 -1.33
N -0.47 0.31 -0.42
H 0.91 -0.90 3.09
C 0.54 -0.58 2.12
H 2.53 4.03 1.34
H -1.03 -0.94 -2.73
H -0.48 -2.36 1.76
H -2.21 1.16 0.33
C 1.50 3.70 1.46
H 1.37 -1.08 -1.83
H -2.27 -2.02 -2.09
H -1.88 -1.08 0.11
H 1.45 2.93 2.23
C -1.17 1.37 0.10
H 1.72 -2.10 -0.42
C -1.20 -1.92 -2.29
H -0.60 -3.06 -0.59
SMILES: C=C[C@@H](N/C=C\SC)C(C)C

22
C7H11F2NS
C -2.34 -3.06 0.47
C 1.11 1.14 0.18
C -0.10 -1.51 0.45
N 1.15 0.13 -0.85
F 3.34 1.70 -0.38
S -0.55 -3.19 0.67
H 2.02 0.11 -1.35
H 1.46 0.73 1.14
C -1.27 1.59 -0.46
C -0.24 1.77 0.37
H -2.76 -2.38 1.21
H -0.34 2.41 1.24
H 1.81 2.75 -1.11
H -1.18 0.95 -1.32
H 0.94 -1.88 -1.33
C 0.66 -1.14 -0.59
H -0.42 -0.80 1.21
H -2.60 -2.73 -0.53
H -2.75 -4.06 0.64
H -2.21 2.09 -0.28
C 2.10 2.23 -0.20
F 2.18 3.13 0.81
SMILES: C=C[C@@H](N/C=C/SC)C(F)F